Distorted molecules: calculated forces (meV/Å, ±9) and positions (Å); atoms in the order of the SMILES, hydrogens last

# O=C(O)/C=N\C(=O)CCc1ccccc1

Energy above the relaxed shape: 5077 meV

atom  Fx (meV/Å)  Fy (meV/Å)  Fz (meV/Å)  x (Å)   y (Å)   z (Å)
O1    -1913       835         -2324       1.891   -2.578  2.016
C2    356         -5214       6697        0.881   -2.068  1.480
O3    797         3110        -2375       0.778   -0.886  1.090
C4    12436       -4340       6538        -0.594  -2.663  1.884
N5    -9717       1111        -5859       -1.450  -2.442  1.173
C6    -2406       3377        -3752       -1.437  -1.676  0.079
O7    94          -14         2091        -1.173  -2.045  -1.066
C8    1120        -3116       1441        -2.150  -0.160  0.308
C9    -5779       1138        -2320       -1.719  0.767   -0.801
C10   507         1835        1039        -0.310  1.113   -0.865
C11   -120        -1044       590         0.115   2.153   -0.001
C12   -5383       2299        3293        1.518   2.405   0.175
C13   8639        -2885       -5473       2.315   1.815   -0.637
C14   -3233       -1792       1386        1.966   0.955   -1.722
C15   1071        -817        -3403       0.584   0.486   -1.696
H16   -145        908         -94         1.700   -0.656  0.877
H17   -838        2167        -1120       -0.451  -3.558  2.654
H18   -1053       311         -922        -1.663  0.084   1.302
H19   1890        662         -160        -3.281  -0.383  0.404
H20   2158        -2921       -672        -2.443  1.834   -0.616
H21   1695        1456        2779        -2.213  0.272   -1.862
H22   1332        79          -473        -0.722  2.548   0.634
H23   188         43          -263        1.819   3.046   0.995
H24   -3629       71          693         3.576   1.948   -0.670
H25   182         877         367         2.630   0.366   -2.364
H26   1749        1865        2295        0.091   -0.284  -2.516

Bond to hydrogen, length, relaxed length, force on H away from its neighbour:
O3–H16 0.974 0.967 98
C4–H17 1.189 1.085 -2457
C8–H18 1.133 1.091 -1194
C8–H19 1.157 1.093 -1989
C9–H20 1.303 1.091 -3687
C9–H21 1.271 1.089 -3546
C11–H22 1.122 1.083 -1233
C12–H23 1.083 1.080 -121
C13–H24 1.268 1.081 -3618
C14–H25 1.095 1.082 -576
C15–H26 1.228 1.080 -3404

# N#CCC[C@H](C#N)C(F)F

Energy above the relaxed shape: 536 meV

atom  Fx (meV/Å)  Fy (meV/Å)  Fz (meV/Å)  x (Å)   y (Å)   z (Å)
N1    11          -24         24          -0.448  3.198   -0.628
C2    -13         17          -61         -0.030  2.440   0.138
C3    70          -132        148         0.489   1.422   1.053
C4    1219        -2263       2297        0.805   0.122   0.313
C5    97          -134        152         -0.432  -0.472  -0.368
C6    -2          8           -4          -1.462  -0.812  0.616
N7    -2          2           -3          -2.255  -1.067  1.418
C8    57          -44         26          -0.084  -1.706  -1.189
F9    -14         4           14          0.782   -1.348  -2.166
F10   -43         3           -51         0.538   -2.623  -0.411
H11   -13         -6          -9          1.389   1.808   1.529
H12   3           4           -5          -0.250  1.252   1.836
H13   83          -119        99          1.560   0.303   -0.450
H14   -1468       2651        -2622       1.287   -0.743  1.165
H15   20          36          -7          -0.857  0.257   -1.062
H16   -6          -2          2           -0.952  -2.175  -1.647

Bond to hydrogen, length, relaxed length, force on H away from its neighbour:
C3–H11 1.089 1.089 -17
C3–H12 1.090 1.090 -6
C4–H13 1.089 1.089 -32
C4–H14 1.306 1.089 -4007
C5–H15 1.093 1.093 21
C8–H16 1.088 1.088 5